**Heart cut from calcium oxide, Ca17O17, heated, 1.5 ps at each temperature, calculated**

temperature (K): 300, 700, 1100, 1600, 2200
bonds left from before heating: 100%, 98%, 87%, 79%, 77%
pieces: 1, 1, 1, 1, 1
outcome: bends but holds, bends but holds, bends but holds, rearranges, rearranges